**Calculated conformers (isolated molecules, atoms numbered as in the SMILES, hydrogens last, machine-learned potential, ±0.1 kcal/mol)**

CC(=O)OCC(=O)C(=O)CP(C)C:

conformer: shape | energy above the lowest (kcal/mol)
1: C1-C2-O4-C5 -177°; C2-O4-C5-C6 71°; O4-C5-C6-O7 7°; C5-C6-C8-O9 -14°; C6-C8-C10-P11 -92° | 0.00
2: C1-C2-O4-C5 175°; C2-O4-C5-C6 -73°; O4-C5-C6-O7 -2°; C5-C6-C8-O9 -2°; C6-C8-C10-P11 -91° | 0.38
3: C1-C2-O4-C5 175°; C2-O4-C5-C6 -75°; O4-C5-C6-O7 -1°; C5-C6-C8-O9 9°; C6-C8-C10-P11 89° | 0.70
4: C1-C2-O4-C5 176°; C2-O4-C5-C6 -53°; O4-C5-C6-O7 160°; C5-C6-C8-O9 -2°; C6-C8-C10-P11 -92° | 0.80
5: C1-C2-O4-C5 175°; C2-O4-C5-C6 -72°; O4-C5-C6-O7 -4°; C5-C6-C8-O9 6°; C6-C8-C10-P11 -160° | 1.68

CC(C)(C)CC(=O)C(=O)CB(O)O:

1: C1-C2-C5-C6 69°; C2-C5-C6-O7 -79°; C5-C6-C8-O9 -3°; C6-C8-C10-B11 72°; C8-C10-B11-O12 117°; hydrogen bond O13-H···O7 1.93 Å | 0.00
2: C1-C2-C5-C6 -54°; C2-C5-C6-O7 -86°; C5-C6-C8-O9 17°; C6-C8-C10-B11 142°; C8-C10-B11-O12 -156°; hydrogen bond O13-H···O9 1.96 Å | 0.54
3: C1-C2-C5-C6 68°; C2-C5-C6-O7 -86°; C5-C6-C8-O9 18°; C6-C8-C10-B11 -147°; C8-C10-B11-O12 161°; hydrogen bond O13-H···O9 1.96 Å | 0.58